## Calculated enthalpies of homolysis (isolated molecules, 298.15 K, ±0.02 eV)

### N#CC1CC(Cl)CCC1F

bond,radicals formed,enthalpy of homolysis (eV)
C-C,[C]#N + FC1[CH]CC(Cl)CC1,5.155
C-Cl,N#CC1C[CH]CCC1F + [Cl],3.691
C-F,N#CC1[CH]CCC(Cl)C1 + [F],4.980
C-H,N#C[C]1CC(Cl)CCC1F + [H],4.012
C-H,N#CC1[CH]C(Cl)CCC1F + [H],4.349
C-H,N#CC1C[C](Cl)CCC1F + [H],4.208
C-H,N#CC1CC(Cl)[CH]CC1F + [H],4.301
C-H,N#CC1CC(Cl)C[CH]C1F + [H],4.369
C-H,N#CC1CC(Cl)CC[C]1F + [H],4.339

### [N-]=[N+]=CC1CCCO1

bond,radicals formed,enthalpy of homolysis (eV)
C-C,[CH]=[N+]=[N-] + [CH]1CCCO1,3.559
C-H,[N-]=[N+]=[C]C1CCCO1 + [H],4.172
C-H,[N-]=[N+]=C[C]1CCCO1 + [H],2.911
C-H,[N-]=[N+]=CC1[CH]CCO1 + [H],4.253
C-H,[N-]=[N+]=CC1C[CH]CO1 + [H],4.246
C-H,[N-]=[N+]=CC1CC[CH]O1 + [H],4.050

### NC(=O)N1CCCCC1=O

bond,radicals formed,enthalpy of homolysis (eV)
C-N,[NH2] + O=[C]N1CCCCC1=O,4.479
C-N,N[C]=O + O=C1CCCC[N]1,4.333
N-H,[NH]C(=O)N1CCCCC1=O + [H],4.930
C-H,NC(=O)N1[CH]CCCC1=O + [H],4.076
C-H,NC(=O)N1C[CH]CCC1=O + [H],4.270
C-H,NC(=O)N1CC[CH]CC1=O + [H],4.221
C-H,NC(=O)N1CCC[CH]C1=O + [H],3.991